Tautomers, calculated (isolated molecules, 298.15 K, ±0.5 kcal/mol)

tautomer A,tautomer B,ΔH (A to B) (kcal/mol),ΔG (A to B) (kcal/mol)
O=C(O)CC(=O)[SiH3],O=C(O)C=C(O)[SiH3],-5.2,-4.4
COC(CN)NC(=O)c1ccccc1,COC(CN)N=C(O)c1ccccc1,12.4,13.0
NC(=O)c1ccc(F)nc1,N=C(O)c1ccc(F)nc1,11.8,12.1